# Reaction enthalpies from bond strengths (calculated, isolated molecules, 298.15 K, bond dissociation enthalpies in kJ/mol, ±1.8 kJ/mol)

CS(=O)C=CN + Br (hydrogen bromide) → CS(=O)C=CBr + N (ammonia)
Broken: C-N in CS(=O)C=CN 444, Br-H in Br (hydrogen bromide) 365
Formed: C-Br in CS(=O)C=CBr 330, N-H in N (ammonia) 449
ΔH = 809 - 779 = 30 kJ/mol